Calculated conformers of CO[C@@H]1C=C[C@H](CF)C=C1 (isolated molecules, atoms numbered as in the SMILES, hydrogens last, from a machine-learned potential, ±0.1 kcal/mol)

| conformer | shape | ΔE (kcal/mol) |
| --- | --- | --- |
| 1 | C1-O2-C3-C4 62°; C5-C6-C7-F8 64° | 0.00 |
| 2 | C1-O2-C3-C4 -77°; C5-C6-C7-F8 63° | 0.98 |
| 3 | C1-O2-C3-C4 -77°; C5-C6-C7-F8 -63° | 2.43 |